Conformers, computed (gas phase, atoms numbered as in the SMILES, hydrogens last, machine-learned potential, ±0.004 eV)

CSCC(=O)C(=O)CCl

conformer: shape | ΔE (eV)
1: C1-S2-C3-C4 67°; S2-C3-C4-O5 -103°; C3-C4-C6-O7 30°; C4-C6-C8-Cl9 67° | 0.000
2: C1-S2-C3-C4 -73°; S2-C3-C4-O5 96°; C3-C4-C6-O7 -23°; C4-C6-C8-Cl9 178° | 0.020
3: C1-S2-C3-C4 74°; S2-C3-C4-O5 -92°; C3-C4-C6-O7 2°; C4-C6-C8-Cl9 -79° | 0.057
4: C1-S2-C3-C4 104°; S2-C3-C4-O5 109°; C3-C4-C6-O7 -27°; C4-C6-C8-Cl9 -74° | 0.083

CSCC(=O)C(=O)CNC(C)=O

1: C1-S2-C3-C4 72°; S2-C3-C4-O5 -97°; C3-C4-C6-O7 21°; C4-C6-C8-N9 -179°; C6-C8-N9-C10 179° | 0.000
2: C1-S2-C3-C4 -73°; S2-C3-C4-O5 98°; C3-C4-C6-O7 -21°; C4-C6-C8-N9 180°; C6-C8-N9-C10 -179° | 0.008
3: C1-S2-C3-C4 -93°; S2-C3-C4-O5 -102°; C3-C4-C6-O7 35°; C4-C6-C8-N9 46°; C6-C8-N9-C10 68° | 0.015
4: C1-S2-C3-C4 89°; S2-C3-C4-O5 102°; C3-C4-C6-O7 -33°; C4-C6-C8-N9 -175°; C6-C8-N9-C10 66° | 0.045
5: C1-S2-C3-C4 71°; S2-C3-C4-O5 -98°; C3-C4-C6-O7 25°; C4-C6-C8-N9 178°; C6-C8-N9-C10 -90° | 0.047